Tautomeric equilibria, calculated (gas phase, 298.15 K, from a machine-learned potential, ±0.02 eV):

| tautomer A | tautomer B | ΔH (A to B) (eV) | ΔG (A to B) (eV) | B at equilibrium (%) |
| --- | --- | --- | --- | --- |
| CCc1ccccc1O | CCC1=CC=CCC1=O | 0.730 | 0.698 | <1 |
| CCCC(O)CC(N)=O | CCCC(O)CC(=N)O | 0.581 | 0.610 | <1 |
| CCCC(O)CC(N)=O | CCCC(O)C=C(N)O | 0.963 | 0.988 | <1 |
| C=CC1CCCC([N+](=O)[O-])N1 | C=CC1CCCC(=[N+]([O-])O)N1 | 0.413 | 0.418 | <1 |
| COC(=O)c1ccc(OC(C)=O)s1 | C=C(O)Oc1ccc(C(=O)OC)s1 | 1.101 | 1.103 | <1 |
| CC(=O)CC(c1ccccc1)c1ccncc1 | C=C(O)CC(c1ccccc1)c1ccncc1 | 0.498 | 0.515 | <1 |
| CC(=O)CC(c1ccccc1)c1ccncc1 | CC(O)=CC(c1ccccc1)c1ccncc1 | 0.432 | 0.449 | <1 |
| CC(C)NC(C#N)C(=O)O | CC(C)NC(C#N)=C(O)O | 0.477 | 0.488 | <1 |
| CS(=O)(=O)c1ccc2cc(C(N)=O)oc2c1 | CS(=O)(=O)c1ccc2cc(C(=N)O)oc2c1 | 0.513 | 0.536 | <1 |
| Oc1ccncc1F | O=C1C=CN=CC1F | 1.083 | 1.057 | <1 |
| Oc1ccncc1F | O=c1cc[nH]cc1F | 0.246 | 0.236 | <1 |
| CC(C)CNC(=O)C(N)CO | CC(C)CNC(O)C(N)=CO | 1.174 | 1.153 | <1 |
| CC(C)CNC(=O)C(N)CO | CC(C)CNC(O)C(N)C=O | 0.875 | 0.858 | <1 |
| CC(C)CNC(=O)C(N)CO | CC(C)CN=C(O)C(N)CO | 0.560 | 0.575 | <1 |
| CC(C)CNC(=O)C(N)CO | CC(C)CNC(O)=C(N)CO | 1.141 | 1.142 | <1 |
| CC(C)C1CC(C(C)C)C(=O)O1 | CC(C)C1=C(O)OC(C(C)C)C1 | 1.060 | 1.028 | <1 |
| CC(=O)NC1CCC(C(C)=O)C1 | CC(=O)C1CCC(N=C(C)O)C1 | 0.659 | 0.637 | <1 |
| CC(=O)NC1CCC(C(C)=O)C1 | C=C(O)NC1CCC(=C(C)O)C1 | 1.584 | 1.603 | <1 |
| CC(=O)NC1CCC(C(C)=O)C1 | C=C(O)NC1CCC(C(C)=O)C1 | 1.192 | 1.211 | <1 |
| CC(=O)NC1CCC(C(C)=O)C1 | CC(=O)NC1CCC(=C(C)O)C1 | 0.509 | 0.488 | <1 |
| O=C(O)CC(O)CBr | OC(O)=CC(O)CBr | 0.930 | 0.930 | <1 |